# Electron affinities of radicals, computed (isolated molecules, 298.15 K, ±2 kJ/mol)

radical	anion	electron affinity (kJ/mol)
O=C[CH]C(O)CCO	O=C[CH-]C(O)CCO	246
[O]C(CC=O)CCO	O=CCC([O-])CCO	290
CC(C)(C)c1nc2ccc(C[NH])cc2[nH]1	CC(C)(C)c1nc2ccc(C[NH-])cc2[nH]1	104
CC(C)(C)C1=Nc2ccc(CN)cc2[N]1	CC(C)(C)c1nc2ccc(CN)cc2[n-]1	304
CNc1c(C)cccc1C([O])P(C)C	CNc1c(C)cccc1C([O-])P(C)C	243
COC1c2ncoc2[N]C1(N)C(=O)OC(F)(F)F	COC1c2ncoc2[N-]C1(N)C(=O)OC(F)(F)F	226
COC1c2ncoc2NC1([NH])C(=O)OC(F)(F)F	COC1c2ncoc2NC1([NH-])C(=O)OC(F)(F)F	228
[O]CC(=O)OO[N+](=O)[O-]	O=C(C[O-])OO[N+](=O)[O-]	286
CSC(C[CH]C#N)N=O	CSC(C[CH-]C#N)N=O	191